Computed bonds broken and formed (gas phase, 298.15 K, bond dissociation enthalpies in kJ/mol, from a machine-learned potential, ±2 kJ/mol):

OCc1cocc1-c1ccccc1 + C -> CO + Cc1cocc1-c1ccccc1
Broken: O-C in OCc1cocc1-c1ccccc1 348, C-H in C 438
Formed: O-C in CO 384, C-H in Cc1cocc1-c1ccccc1 379
ΔH = 786 - 763 = 23 kJ/mol

CS(=O)(=O)c1coc(C=O)n1 + BrBr -> CS(=O)(=O)c1coc(Br)n1 + O=CBr
Broken: C-C in CS(=O)(=O)c1coc(C=O)n1 427, Br-Br in BrBr 192
Formed: C-Br in CS(=O)(=O)c1coc(Br)n1 343, C-Br in O=CBr 283
ΔH = 619 - 626 = -7 kJ/mol

CNC(=O)Cc1ccncc1 + BrBr -> Brc1ccncc1 + CNC(=O)CBr
Broken: C-C in CNC(=O)Cc1ccncc1 416, Br-Br in BrBr 192
Formed: C-Br in Brc1ccncc1 339, C-Br in CNC(=O)CBr 279
ΔH = 608 - 618 = -10 kJ/mol

CSC(Cc1nnon1)c1nnccc1C(=O)O + CCl -> C + O=C(O)c1ccnnc1C(Cc1nnon1)SCCl
Broken: H-C in CSC(Cc1nnon1)c1nnccc1C(=O)O 396, C-Cl in CCl 350
Formed: H-C in C 438, C-Cl in O=C(O)c1ccnnc1C(Cc1nnon1)SCCl 320
ΔH = 746 - 758 = -12 kJ/mol